Bond dissociation enthalpies of COC(O)CN(C)C, calculated (isolated molecules, 298.15 K, some bonds left out, machine-learned potential, ±0.02 eV):

| bond | radicals formed | bond dissociation enthalpy (eV) |
| --- | --- | --- |
| C-O | CO[CH]CN(C)C + [OH] | 4.391 |
| C-H | [CH2]OC(O)CN(C)C + [H] | 4.202 |
| C-H | CO[C](O)CN(C)C + [H] | 4.116 |
| C-H | COC(O)[CH]N(C)C + [H] | 4.092 |
| C-H | [CH2]N(C)CC(O)OC + [H] | 4.041 |
| C-O | C[O] + CN(C)C[CH]O | 3.854 |
| C-C | CO[CH]O + [CH2]N(C)C | 3.586 |
| C-N | [CH2]C(O)OC + C[N]C | 3.570 |
| C-N | C[N]CC(O)OC + [CH3] | 3.410 |